Bond lengths and angles of COC(=O)[C@@H]1C[C@H](C(=O)O)CO1, computed (isolated molecules, atoms numbered as in the SMILES, hydrogens last)

bond	length (Å)
C1-O2	1.434
O2-C3	1.337
C3=O4	1.203
C3-C5	1.521
C5-C6	1.529
C6-C7	1.528
C7-C8	1.508
C8=O9	1.203
C8-O10	1.347
C7-C11	1.554
C11-O12	1.426
O12-C5	1.405

angle	value (degrees)
C1-O2-C3	114.3
O2-C3-O4	124.6
O2-C3-C5	110.4
O4-C3-C5	124.9
C3-C5-C6	110.6
C3-C5-O12	111.4
C6-C5-O12	104.4
C5-C6-C7	101.8
C6-C7-C8	112.1
C6-C7-C11	103.8
C8-C7-C11	111.4
C7-C8-O9	126.3
C7-C8-O10	111.0
O9-C8-O10	122.7